# Calculated geometry and vibrations (isolated molecules, Å, at the energy minimum)

## C[C@@H](CC(C)(C)C)OC(=O)CF, C9H17FO2

Harmonic vibrations (cm^-1): 28, 41, 45, 76, 120, 147, 183, 232, 244, 254, 276, 294, 304, 326, 353, 383, 409, 432, 473, 515, 525, 604, 652, 759, 845, 896, 916, 950, 953, 962, 968, 993, 1029, 1045, 1046, 1093, 1118, 1134, 1166, 1225, 1249, 1280, 1293, 1320, 1337, 1348, 1391, 1403, 1405, 1408, 1417, 1419, 1433, 1472, 1487, 1490, 1492, 1493, 1498, 1507, 1515, 1515, 1524, 1787, 3022, 3023, 3025, 3030, 3044, 3070, 3075, 3096, 3098, 3099, 3102, 3104, 3107, 3112, 3128, 3131, 3135
Zero-point energy: 158.5 kcal/mol
Entropy at 298.15 K (vibrations below 60 cm^-1 counted as 60): 493.7 J/(mol K)
Rotational constants (GHz): 1.297, 0.553, 0.484

29
C[C@@H](CC(C)(C)C)OC(=O)CF
C -1.166 1.342 2.056
C -0.700 0.502 0.886
C 0.482 1.107 0.152
C 0.714 0.634 -1.291
C -0.398 1.156 -2.199
C 2.046 1.216 -1.761
C 0.776 -0.890 -1.392
O -0.247 -0.782 1.401
C -1.168 -1.726 1.518
O -2.339 -1.616 1.253
C -0.612 -3.040 2.019
F 0.736 -3.000 2.267
H -1.556 2.293 1.696
H -1.957 0.830 2.601
H -0.336 1.540 2.733
H -1.535 0.306 0.216
H 1.375 0.914 0.753
H 0.346 2.192 0.132
H -0.441 2.246 -2.174
H -1.376 0.770 -1.908
H -0.219 0.850 -3.231
H 2.047 2.305 -1.683
H 2.871 0.832 -1.160
H 2.234 0.952 -2.802
H 1.050 -1.181 -2.407
H -0.190 -1.345 -1.169
H 1.513 -1.304 -0.703
H -0.813 -3.796 1.261
H -1.137 -3.305 2.935

## CC(=O)[C@@H]1CO[C@H](O)C1, C6H10O3

Harmonic vibrations (cm^-1): 70, 99, 129, 168, 217, 273, 357, 427, 483, 551, 590, 635, 718, 757, 811, 852, 916, 945, 975, 991, 1033, 1038, 1109, 1115, 1139, 1200, 1216, 1238, 1246, 1322, 1335, 1363, 1386, 1396, 1415, 1472, 1482, 1486, 1498, 1531, 1762, 3011, 3043, 3070, 3084, 3088, 3098, 3112, 3142, 3167, 3704
Zero-point energy: 100.4 kcal/mol
Entropy at 298.15 K (vibrations below 60 cm^-1 counted as 60): 384.6 J/(mol K)
Rotational constants (GHz): 2.740, 1.399, 1.172

19
CC(=O)[C@@H]1CO[C@H](O)C1
C 1.650 1.478 1.329
C 0.568 0.474 1.044
O -0.298 0.226 1.859
C 0.603 -0.186 -0.318
C -0.180 0.665 -1.328
O -1.532 0.285 -1.180
C -1.637 -1.036 -0.640
O -2.438 -1.036 0.488
C -0.190 -1.487 -0.389
H 1.725 2.198 0.514
H 2.609 0.961 1.388
H 1.451 1.990 2.265
H 1.641 -0.296 -0.632
H 0.177 0.448 -2.340
H -0.107 1.738 -1.157
H -2.149 -1.662 -1.367
H -1.936 -0.593 1.186
H -0.126 -2.090 0.512
H 0.166 -2.075 -1.234

## S=C(Cc1ccco1)OCCCl, C8H9ClO2S

Harmonic vibrations (cm^-1): 11, 33, 49, 63, 75, 162, 187, 255, 286, 313, 352, 444, 523, 602, 610, 652, 706, 740, 749, 783, 823, 878, 878, 901, 934, 960, 992, 1030, 1058, 1096, 1108, 1167, 1187, 1215, 1238, 1248, 1270, 1278, 1304, 1336, 1378, 1413, 1426, 1462, 1481, 1497, 1548, 1645, 3053, 3068, 3096, 3115, 3134, 3162, 3259, 3270, 3293
Zero-point energy: 99.8 kcal/mol
Entropy at 298.15 K (vibrations below 60 cm^-1 counted as 60): 467.1 J/(mol K)
Rotational constants (GHz): 0.856, 0.448, 0.332

21
S=C(Cc1ccco1)OCCCl
S 0.292 -0.721 -3.059
C 0.072 0.070 -1.654
C -1.218 0.738 -1.237
C -1.711 0.247 0.076
C -1.865 0.827 1.292
C -2.368 -0.194 2.163
C -2.475 -1.311 1.406
O -2.079 -1.064 0.128
O 0.990 0.241 -0.706
C 2.287 -0.317 -0.915
C 3.109 0.004 0.302
Cl 3.419 1.753 0.439
H -1.028 1.809 -1.149
H -1.953 0.576 -2.021
H -1.643 1.850 1.536
H -2.617 -0.104 3.205
H -2.805 -2.313 1.608
H 2.196 -1.398 -1.037
H 2.722 0.099 -1.822
H 2.600 -0.305 1.209
H 4.074 -0.489 0.234